## Calculated conformers (gas phase, atoms numbered as in the SMILES, hydrogens last, ±0.4 kJ/mol)

### CC(C)(C)CC(=O)Nc1cccc([N+](=O)[O-])c1

| conformer | shape | ΔE (kJ/mol) |
| --- | --- | --- |
| 1 | C1-C2-C5-C6 -176°; C2-C5-C6-O7 -78°; C5-C6-N8-C9 -175°; C6-N8-C9-C10 -7°; C12-C13-N14-O15 179° | 0.00 |
| 2 | C1-C2-C5-C6 63°; C2-C5-C6-O7 -78°; C5-C6-N8-C9 -178°; C6-N8-C9-C10 0°; C12-C13-N14-O15 0° | 0.05 |
| 3 | C1-C2-C5-C6 -177°; C2-C5-C6-O7 -80°; C5-C6-N8-C9 -175°; C6-N8-C9-C10 170°; C12-C13-N14-O15 178° | 3.70 |
| 4 | C1-C2-C5-C6 -62°; C2-C5-C6-O7 -1°; C5-C6-N8-C9 179°; C6-N8-C9-C10 1°; C12-C13-N14-O15 -180° | 3.97 |

### CC(C)(C)c1cccc(NC(=O)CC#N)c1

| conformer | shape | ΔE (kJ/mol) |
| --- | --- | --- |
| 1 | C1-C2-C5-C6 -122°; C8-C9-N10-C11 180°; C9-N10-C11-O12 1°; N10-C11-C13-C14 -2° | 0.00 |
| 2 | C1-C2-C5-C6 179°; C8-C9-N10-C11 1°; C9-N10-C11-O12 0°; N10-C11-C13-C14 -1° | 0.88 |
| 3 | C1-C2-C5-C6 -1°; C8-C9-N10-C11 1°; C9-N10-C11-O12 0°; N10-C11-C13-C14 -2° | 1.39 |
| 4 | C1-C2-C5-C6 179°; C8-C9-N10-C11 -4°; C9-N10-C11-O12 2°; N10-C11-C13-C14 -153° | 17.26 |

### CC(C)(C)c1cccc(NC(=O)CC=O)c1

| conformer | shape | ΔE (kJ/mol) |
| --- | --- | --- |
| 1 | C1-C2-C5-C6 0°; C8-C9-N10-C11 -180°; C9-N10-C11-O12 0°; N10-C11-C13-C14 1°; C11-C13-C14-O15 0°; hydrogen bond N10-H···O15 1.90 Å | 0.00 |
| 2 | C1-C2-C5-C6 180°; C8-C9-N10-C11 0°; C9-N10-C11-O12 0°; N10-C11-C13-C14 1°; C11-C13-C14-O15 -1°; hydrogen bond N10-H···O15 1.90 Å | 1.18 |
| 3 | C1-C2-C5-C6 0°; C8-C9-N10-C11 2°; C9-N10-C11-O12 0°; N10-C11-C13-C14 -1°; C11-C13-C14-O15 0°; hydrogen bond N10-H···O15 1.90 Å | 1.60 |
| 4 | C1-C2-C5-C6 -120°; C8-C9-N10-C11 177°; C9-N10-C11-O12 1°; N10-C11-C13-C14 -120°; C11-C13-C14-O15 134° | 7.41 |